# Conformers of C=C[C@@H](N/C=C/Br)C(C)=O (computed, isolated molecules, atoms numbered as in the SMILES, hydrogens last, from a machine-learned potential, ±0.1 kcal/mol)

conformer,shape,relative energy (kcal/mol)
1,C1-C2-C3-N4 -9°; C2-C3-N4-C5 -84°; C3-N4-C5-C6 17°; C2-C3-C8-C9 49°; hydrogen bond N4-H···O10 2.09 Å,0.00
2,C1-C2-C3-N4 130°; C2-C3-N4-C5 -83°; C3-N4-C5-C6 14°; C2-C3-C8-C9 52°; hydrogen bond N4-H···O10 2.09 Å,0.17
3,C1-C2-C3-N4 123°; C2-C3-N4-C5 -76°; C3-N4-C5-C6 -148°; C2-C3-C8-C9 50°,1.92
4,C1-C2-C3-N4 11°; C2-C3-N4-C5 64°; C3-N4-C5-C6 9°; C2-C3-C8-C9 -169°,3.65